Geometry and vibrations of FC(F)(F)O/C=C/[C@H]1C[C@@H]1c1ccncc1, C11H10F3NO (calculated, gas phase, Å, at the energy minimum)

Frequencies (harmonic, cm-1): 15, 31, 42, 51, 110, 111, 152, 192, 236, 250, 342, 377, 386, 402, 444, 468, 493, 558, 576, 624, 644, 677, 692, 753, 781, 818, 826, 870, 876, 894, 913, 946, 963, 970, 979, 1003, 1009, 1068, 1092, 1098, 1108, 1118, 1148, 1200, 1208, 1216, 1237, 1246, 1261, 1273, 1278, 1321, 1343, 1358, 1384, 1439, 1455, 1502, 1537, 1607, 1650, 1738, 3145, 3161, 3167, 3169, 3171, 3173, 3188, 3192, 3211, 3238
Zero-point energy: 121.8 kcal/mol
Entropy at 298.15 K (vibrations below 60 cm^-1 counted as 60): 503.1 J/(mol K)
Rotational constants (GHz): 1.253, 0.171, 0.164

26
FC(F)(F)O/C=C/[C@H]1C[C@@H]1c1ccncc1
C 0.460 -1.379 1.560
F -4.256 3.777 2.061
C 0.643 -1.912 -2.213
H -0.371 -2.250 -2.381
H 4.234 -0.781 -1.837
H -0.210 -1.878 2.245
C -1.485 1.820 1.503
F -2.236 4.442 1.718
H -0.752 2.582 1.283
C 3.204 -1.101 -1.928
H 0.805 0.661 0.795
F -3.301 3.420 0.163
H -2.076 -0.166 1.666
H 2.719 -0.568 0.082
H 1.512 -1.521 1.761
C 2.344 -0.980 -0.845
C 0.022 -0.055 1.006
H 1.296 -2.394 -4.200
N 2.848 -1.598 -3.116
O -2.708 2.281 1.980
C 1.019 -1.394 -0.976
C 0.033 -1.290 0.121
C 1.579 -1.993 -3.235
C -1.270 0.514 1.415
H -0.941 -1.700 -0.111
C -3.114 3.463 1.482